# Computed binding of pairs of molecules (gas phase, best geometry found, against the relaxed molecules far apart, machine-learned potential, ±0.4 kJ/mol)

| pair | energy gained on contact (kJ/mol) |
| --- | --- |
| CC(=O)N(C)C with CF | 20 |
| CC(=N)N with ClC(Cl)Cl | 33 |
| NC(=O)NO with N#Cc1ccccc1 | 43 |
| CC/C=C/P with Oc1ccccc1 | 22 |

20
CC(=O)N(C)C and CF, energy gained on contact 20 kJ/mol
C -0.4380 -0.9001 1.8677
C 0.5609 -0.6454 0.7642
O 1.6409 -0.1201 1.0044
N 0.2146 -1.0374 -0.4937
C -1.1504 -1.3454 -0.8650
C 1.0814 -0.6492 -1.5877
H -0.7392 -1.9454 1.9087
H 0.0336 -0.6234 2.8040
H -1.3300 -0.2925 1.7192
H -1.6678 -1.8546 -0.0597
H -1.7051 -0.4404 -1.1270
H -1.1369 -2.0071 -1.7294
H 2.0975 -0.5642 -1.2204
H 0.7737 0.3123 -2.0078
H 1.0310 -1.4056 -2.3690
C 0.2023 2.7492 0.3003
F -0.8027 1.8749 -0.1077
H 1.0628 2.1601 0.6028
H 0.4477 3.3979 -0.5362
H -0.1762 3.3365 1.1324

15
CC(=N)N and ClC(Cl)Cl, energy gained on contact 33 kJ/mol
C 1.4503 0.1904 2.1201
C 0.6301 0.1799 0.8608
N -0.1260 -0.7780 0.4691
N 0.6942 1.3354 0.1338
H 1.3705 -0.7604 2.6377
H 1.1070 0.9845 2.7818
H 2.4993 0.3764 1.8894
H -0.1067 -1.5362 1.1405
H 0.2882 1.3198 -0.7869
H 1.4815 1.9411 0.2654
Cl -3.5172 -0.3991 -1.8826
C -1.8099 -0.6790 -2.1990
Cl -1.0808 0.7540 -2.9459
Cl -1.5838 -2.0846 -3.2319
H -1.2967 -0.8441 -1.2525

22
NC(=O)NO and N#Cc1ccccc1, energy gained on contact 43 kJ/mol
N -2.5446 2.0689 -0.0540
C -2.6048 0.8387 0.5097
O -2.4905 0.6056 1.6995
N -2.6819 -0.2189 -0.3961
O -3.1312 0.1161 -1.6848
H -2.5917 2.8434 0.5800
H -2.8769 2.1756 -0.9951
H -3.2247 -0.9848 -0.0247
H -2.3540 -0.0670 -2.2377
N -0.4556 -0.3273 -2.5779
C 0.2827 -0.4059 -1.6897
C 1.2047 -0.5006 -0.5953
C 0.7281 -0.4690 0.7172
C 1.6346 -0.5585 1.7650
C 2.9961 -0.6793 1.5076
C 3.4636 -0.7109 0.1970
C 2.5708 -0.6211 -0.8607
H -0.3303 -0.3755 0.9137
H 1.2715 -0.5315 2.7818
H 3.6950 -0.7489 2.3289
H 4.5213 -0.8050 -0.0008
H 2.9177 -0.6441 -1.8835